Bond dissociation enthalpies, calculated (isolated molecules, 298.15 K, ±0.5 kcal/mol):

CC(=O)OC1CCN(C(C)C)C(=O)C1:

bond: radicals formed | bond dissociation enthalpy (kcal/mol)
C-H: [CH2]C(C)N1CCC(OC(C)=O)CC1=O + [H] | 101.5
C-O: C[C]=O + CC(C)N1CCC([O])CC1=O | 101.2
C-H: CC(=O)OC1[CH]CN(C(C)C)C(=O)C1 + [H] | 100.2
C-H: CC(=O)O[C]1CCN(C(C)C)C(=O)C1 + [H] | 99.5
C-H: [CH2]C(=O)OC1CCN(C(C)C)C(=O)C1 + [H] | 98.7
C-H: C[C](C)N1CCC(OC(C)=O)CC1=O + [H] | 96.1
C-H: CC(=O)OC1[CH]C(=O)N(C(C)C)CC1 + [H] | 95.4
C-C: [CH3] + CC(C)N1CCC(O[C]=O)CC1=O | 94.3
C-N: CC(=O)OC1CC[N]C(=O)C1 + C[CH]C | 91.9
C-H: CC(=O)OC1C[CH]N(C(C)C)C(=O)C1 + [H] | 90.9
C-O: CC([O])=O + CC(C)N1CC[CH]CC1=O | 89.3
C-C: C[CH]N1CCC(OC(C)=O)CC1=O + [CH3] | 83.6

O=CC1CCCCC1Br:

C-H: O=CC1CC[CH]CC1Br + [H] | 99.5
C-H: O=CC1[CH]CCCC1Br + [H] | 99.4
C-H: O=CC1C[CH]CCC1Br + [H] | 99.0
C-H: O=CC1CCCC[C]1Br + [H] | 97.1
C-H: O=CC1CCC[CH]C1Br + [H] | 96.1
C-H: O=[C]C1CCCCC1Br + [H] | 89.2
C-H: O=C[C]1CCCCC1Br + [H] | 86.2
C-C: [CH]=O + BrC1[CH]CCCC1 | 78.6
C-Br: O=CC1[CH]CCCC1 + [Br] | 71.3

CC(O)=CC1CO1:

C-H: CC(O)=[C]C1CO1 + [H] | 113.5
C-O: C[C]=CC1CO1 + [OH] | 112.7
C-C: [CH]=C(C)O + [CH]1CO1 | 112.7
C-C: [CH3] + O[C]=CC1CO1 | 105.0
C-H: CC(O)=CC1[CH]O1 + [H] | 104.7
C-H: CC(O)=C[C]1CO1 + [H] | 95.9
C-H: [CH2]C(O)=CC1CO1 + [H] | 89.6
O-H: CC([O])=CC1CO1 + [H] | 85.1

CS(=O)(=O)c1cc([N+](=O)[O-])ccn1:

C-H: CS(=O)(=O)c1[c]c([N+](=O)[O-])ccn1 + [H] | 119.0
C-H: CS(=O)(=O)c1cc([N+](=O)[O-])[c]cn1 + [H] | 117.0
C-H: CS(=O)(=O)c1cc([N+](=O)[O-])c[c]n1 + [H] | 109.7
C-H: [CH2]S(=O)(=O)c1cc([N+](=O)[O-])ccn1 + [H] | 104.9
C-S: C[S](=O)=O + O=[N+]([O-])c1c[c]ncc1 | 75.2
C-S: [CH3] + O=[N+]([O-])c1ccnc([S](=O)=O)c1 | 73.8
C-N: CS(=O)(=O)c1c[c]ccn1 + O=[N+][O-] | 68.6